**Bonds broken and formed, calculated (gas phase, 298.15 K, bond dissociation enthalpies in kJ/mol, machine-learned potential, ±2 kJ/mol)**

CC(C)(C)C1C(=O)NC1S(C)(=O)=O + chlorine, ClCl -> CC(C)(C)Cl + CS(=O)(=O)C1NC(=O)C1Cl
Broken: C-C in CC(C)(C)C1C(=O)NC1S(C)(=O)=O 376.0, Cl-Cl in chlorine, ClCl 242.0
Formed: C-Cl in CC(C)(C)Cl 357.3, C-Cl in CS(=O)(=O)C1NC(=O)C1Cl 336.0
ΔH = 618.0 - 693.3 = -75.3 kJ/mol

CC(C)(C)C1CC(=O)N1 + water, O -> methanol, CO + CC(C)C1CC(=O)N1
Broken: C-C in CC(C)(C)C1CC(=O)N1 363.7, O-H in water, O 496.4
Formed: C-O in methanol, CO 384.1, C-H in CC(C)C1CC(=O)N1 406.0
ΔH = 860.1 - 790.1 = 70.0 kJ/mol

CC(C)(C)C1CNC1=O + chlorine, ClCl -> CC(C)(CCl)C1CNC1=O + hydrogen chloride, Cl
Broken: C-H in CC(C)(C)C1CNC1=O 428.2, Cl-Cl in chlorine, ClCl 242.0
Formed: C-Cl in CC(C)(CCl)C1CNC1=O 359.3, H-Cl in hydrogen chloride, Cl 431.1
ΔH = 670.2 - 790.4 = -120.2 kJ/mol

CC(C)(C)C1NC(=O)C1Br + hydrogen, [H][H] -> hydrogen bromide, Br + CC(C)(C)C1CC(=O)N1
Broken: Br-C in CC(C)(C)C1NC(=O)C1Br 285.9, H-H in hydrogen, [H][H] 435.4
Formed: Br-H in hydrogen bromide, Br 364.7, C-H in CC(C)(C)C1CC(=O)N1 419.8
ΔH = 721.3 - 784.5 = -63.2 kJ/mol